Conformers (calculated, gas phase, atoms numbered as in the SMILES, hydrogens last, ±0.004 eV)

**CC(=O)C[C@@H](O)[C@H](O)CF**

conformer: shape | relative energy (eV)
1: C1-C2-C4-C5 -151°; C2-C4-C5-O6 -62°; C4-C5-O6-H17 49°; C4-C5-C7-O8 180°; C5-C7-O8-H19 40°; hydrogen bond O6-H···O3 1.97 Å; hydrogen bond O8-H···O6 2.18 Å | 0.000
2: C1-C2-C4-C5 171°; C2-C4-C5-O6 60°; C4-C5-O6-H17 -64°; C4-C5-C7-O8 -179°; C5-C7-O8-H19 42°; hydrogen bond O6-H···O3 2.04 Å; hydrogen bond O8-H···O6 2.17 Å | 0.031
3: C1-C2-C4-C5 168°; C2-C4-C5-O6 65°; C4-C5-O6-H17 -63°; C4-C5-C7-O8 57°; C5-C7-O8-H19 -179°; hydrogen bond O6-H···O3 2.08 Å | 0.033
4: C1-C2-C4-C5 172°; C2-C4-C5-O6 58°; C4-C5-O6-H17 -58°; C4-C5-C7-O8 -62°; C5-C7-O8-H19 -52°; hydrogen bond O6-H···O3 2.00 Å | 0.036
5: C1-C2-C4-C5 -121°; C2-C4-C5-O6 -53°; C4-C5-O6-H17 18°; C4-C5-C7-O8 -67°; C5-C7-O8-H19 -51°; hydrogen bond O6-H···O3 1.90 Å | 0.039

**CC(=O)C[C@@H](O)[C@@H](O)COC(C)=O**

1: C1-C2-C4-C5 171°; C2-C4-C5-O6 62°; C4-C5-O6-H20 -61°; C4-C5-C7-O8 53°; C5-C7-O8-H22 150°; hydrogen bond O6-H···O3 2.05 Å; hydrogen bond O8-H···O13 1.86 Å | 0.000
2: C1-C2-C4-C5 100°; C2-C4-C5-O6 -68°; C4-C5-O6-H20 151°; C4-C5-C7-O8 43°; C5-C7-O8-H22 -75°; hydrogen bond O6-H···O13 1.94 Å; hydrogen bond O8-H···O3 2.00 Å | 0.045
3: C1-C2-C4-C5 171°; C2-C4-C5-O6 62°; C4-C5-O6-H20 -62°; C4-C5-C7-O8 58°; C5-C7-O8-H22 171°; hydrogen bond O6-H···O3 2.06 Å | 0.063
4: C1-C2-C4-C5 -160°; C2-C4-C5-O6 -62°; C4-C5-O6-H20 55°; C4-C5-C7-O8 50°; C5-C7-O8-H22 166°; hydrogen bond O6-H···O3 2.04 Å | 0.111
5: C1-C2-C4-C5 -176°; C2-C4-C5-O6 175°; C4-C5-O6-H20 178°; C4-C5-C7-O8 -169°; C5-C7-O8-H22 103°; hydrogen bond O6-H···O8 2.22 Å; hydrogen bond O8-H···O13 1.85 Å | 0.115

**CC(=O)C[C@@H](O)[C@H](O)COC(C)=O**

1: C1-C2-C4-C5 168°; C2-C4-C5-O6 64°; C4-C5-O6-H20 -62°; C4-C5-C7-O8 62°; C5-C7-O8-H22 -161°; hydrogen bond O6-H···O3 2.07 Å; hydrogen bond O8-H···O13 1.88 Å | 0.000
2: C1-C2-C4-C5 96°; C2-C4-C5-O6 -65°; C4-C5-O6-H20 168°; C4-C5-C7-O8 -175°; C5-C7-O8-H22 -91°; hydrogen bond O6-H···O8 2.17 Å; hydrogen bond O8-H···O13 1.87 Å | 0.005
3: C1-C2-C4-C5 168°; C2-C4-C5-O6 59°; C4-C5-O6-H20 -57°; C4-C5-C7-O8 -66°; C5-C7-O8-H22 -45°; hydrogen bond O6-H···O3 1.99 Å; hydrogen bond O8-H···O6 2.17 Å | 0.008
4: C1-C2-C4-C5 167°; C2-C4-C5-O6 65°; C4-C5-O6-H20 -62°; C4-C5-C7-O8 62°; C5-C7-O8-H22 -160°; hydrogen bond O6-H···O3 2.07 Å; hydrogen bond O8-H···O13 2.05 Å | 0.021
5: C1-C2-C4-C5 43°; C2-C4-C5-O6 57°; C4-C5-O6-H20 -159°; C4-C5-C7-O8 -62°; C5-C7-O8-H22 -41°; hydrogen bond O6-H···O13 1.97 Å; hydrogen bond O8-H···O6 2.27 Å | 0.043

**CC(=O)C[C@@H](O)[C@H](O)CP(C)C**

1: C1-C2-C4-C5 168°; C2-C4-C5-O6 59°; C4-C5-O6-H19 -58°; C4-C5-C7-O8 -64°; C5-C7-O8-H21 -50°; hydrogen bond O6-H···O3 2.00 Å; hydrogen bond O8-H···O6 2.22 Å | 0.000
2: C1-C2-C4-C5 92°; C2-C4-C5-O6 -69°; C4-C5-O6-H19 170°; C4-C5-C7-O8 -177°; C5-C7-O8-H21 -176°; hydrogen bond O6-H···O8 2.15 Å | 0.021
3: C1-C2-C4-C5 178°; C2-C4-C5-O6 165°; C4-C5-O6-H19 78°; C4-C5-C7-O8 -67°; C5-C7-O8-H21 -164°; hydrogen bond O6-H···O8 2.18 Å | 0.039
4: C1-C2-C4-C5 -124°; C2-C4-C5-O6 -53°; C4-C5-O6-H19 21°; C4-C5-C7-O8 -62°; C5-C7-O8-H21 -61°; hydrogen bond O6-H···O3 1.89 Å | 0.047
5: C1-C2-C4-C5 174°; C2-C4-C5-O6 62°; C4-C5-O6-H19 -61°; C4-C5-C7-O8 -49°; C5-C7-O8-H21 -165°; hydrogen bond O6-H···O3 2.07 Å | 0.072

**CC(=O)C[C@@H](O)[C@@H](O)C[N+](=O)[O-]**

1: C1-C2-C4-C5 168°; C2-C4-C5-O6 61°; C4-C5-O6-H19 -59°; C4-C5-C7-O8 58°; C5-C7-O8-H21 -177°; hydrogen bond O6-H···O3 2.01 Å; hydrogen bond O8-H···O12 2.08 Å | 0.000
2: C1-C2-C4-C5 -162°; C2-C4-C5-O6 -59°; C4-C5-O6-H19 50°; C4-C5-C7-O8 53°; C5-C7-O8-H21 75°; hydrogen bond O6-H···O3 1.98 Å; hydrogen bond O8-H···O11 2.01 Å | 0.059
3: C1-C2-C4-C5 168°; C2-C4-C5-O6 64°; C4-C5-O6-H19 -63°; C4-C5-C7-O8 -179°; C5-C7-O8-H21 39°; hydrogen bond O6-H···O3 2.06 Å; hydrogen bond O8-H···O6 2.13 Å | 0.063
4: C1-C2-C4-C5 169°; C2-C4-C5-O6 58°; C4-C5-O6-H19 -57°; C4-C5-C7-O8 -64°; C5-C7-O8-H21 -49°; hydrogen bond O6-H···O3 1.96 Å; hydrogen bond O8-H···O6 2.19 Å | 0.065

**CC(=O)C[C@@H](O)[C@H](O)C[N+](=O)[O-]**

1: C1-C2-C4-C5 166°; C2-C4-C5-O6 59°; C4-C5-O6-H19 -57°; C4-C5-C7-O8 -68°; C5-C7-O8-H21 -41°; hydrogen bond O6-H···O3 1.97 Å; hydrogen bond O8-H···O6 2.12 Å | 0.000
2: C1-C2-C4-C5 166°; C2-C4-C5-O6 65°; C4-C5-O6-H19 -62°; C4-C5-C7-O8 57°; C5-C7-O8-H21 173°; hydrogen bond O6-H···O3 2.06 Å; hydrogen bond O8-H···O12 2.12 Å | 0.006
3: C1-C2-C4-C5 -157°; C2-C4-C5-O6 -60°; C4-C5-O6-H19 49°; C4-C5-C7-O8 -176°; C5-C7-O8-H21 38°; hydrogen bond O6-H···O3 1.95 Å; hydrogen bond O8-H···O6 2.11 Å | 0.017
4: C1-C2-C4-C5 166°; C2-C4-C5-O6 66°; C4-C5-O6-H19 -62°; C4-C5-C7-O8 61°; C5-C7-O8-H21 -93°; hydrogen bond O6-H···O3 2.07 Å; hydrogen bond O8-H···O11 1.96 Å | 0.062